## Geometry, calculated (gas phase, Å, at the energy minimum)

### Cc1ccc(C(=O)/C=C\[C@@H](N)O)cc1, C11H13NO2

Rotational constants (GHz): 2.338, 0.276, 0.257

27
C11H13NO2
C 2.629 -1.561 0.565
H 3.683 -1.701 0.365
H -1.635 1.676 -2.462
O -1.286 3.634 -1.930
H 2.693 -4.500 1.079
H 3.677 -3.496 2.134
H -1.123 -1.062 1.292
C -2.278 2.024 -0.451
H -3.805 3.537 -1.978
H 0.045 -3.031 2.175
C -1.382 1.336 0.268
C 2.653 -3.728 1.848
O 0.513 1.618 -1.110
C 0.590 -2.306 1.585
H -0.404 3.331 -1.674
N -3.394 2.736 -2.444
C 1.977 -0.448 0.062
H 2.140 -4.146 2.712
C -0.047 0.954 -0.246
C -2.104 2.472 -1.880
H 2.502 0.283 -0.536
H -1.626 1.049 1.282
H -3.290 2.987 -3.418
H -3.222 2.286 0.012
C 1.945 -2.509 1.333
C -0.069 -1.187 1.092
C 0.619 -0.247 0.325

### CCO[C@@H]1NCC[C@@H]1N(C)CN/C=N/O, C9H20N4O2

Rotational constants (GHz): 0.713, 0.395, 0.383

35
C9H20N4O2
H -1.649 -1.616 2.020
N -0.081 -0.483 -3.164
H 0.453 1.144 -1.324
H 3.797 1.596 1.465
C -1.518 2.301 0.807
C -0.799 0.151 0.152
H -0.898 -3.180 -1.706
H -1.664 3.013 1.619
H 0.146 0.691 -4.605
C -1.540 0.857 1.285
H -0.987 0.754 2.220
H -1.215 -2.118 -3.697
O -0.380 -0.103 -4.503
N -0.559 -2.237 -1.719
C 0.312 1.157 -0.245
C 3.255 0.773 1.929
O 1.605 0.856 0.244
C 0.339 -1.822 -0.643
C 1.775 0.895 1.652
H 0.836 -2.716 -0.267
H 1.087 -1.153 -1.057
H -0.095 3.170 -0.447
H 3.441 0.793 3.002
H -1.488 0.101 -0.708
N -0.299 -1.173 0.483
H 3.642 -0.162 1.528
N -0.182 2.433 0.232
C -0.634 -1.612 -2.931
H 1.383 1.837 2.041
H 1.229 0.067 2.111
C -1.327 -2.020 1.064
H -0.909 -3.011 1.243
H -2.553 0.490 1.432
H -2.210 -2.128 0.418
H -2.313 2.457 0.070